Heats of reaction (computed, isolated molecules, 298.15 K, ±0.03 eV)

| reaction | ΔH (eV) |
| --- | --- |
| COc1ccc(N2C=CC=CC2)cc1 + hydrogen bromide (Br) ⇌ COc1ccc(N2C=CCC(Br)C2)cc1 | -0.624 |